# Enthalpies of isomers (computed, gas phase, 298.15 K, ±1.1 kJ/mol)

## C9H16N4OSSi

isomer,relative enthalpy (kJ/mol)
C[Si](C)(C)/C(=N\O)c1nccnc1SCN,0
C[Si](C)(C)/C(=N/O)c1nccnc1SCN,0

## C11H14NO2P

isomer,relative enthalpy (kJ/mol)
CP(C)[C@@H]1C[C@@H]1c1ccc([N+](=O)[O-])cc1,6
CP(C)[C@@H]1C[C@H]1c1ccc([N+](=O)[O-])cc1,0